## Conformers, calculated (isolated molecules, atoms numbered as in the SMILES, hydrogens last, machine-learned potential, ±0.1 kcal/mol)

### CC(=O)O[C@H](CC1CC1)c1cccs1

| conformer | shape | ΔE (kcal/mol) |
| --- | --- | --- |
| 1 | C1-C2-O4-C5 -175°; C2-O4-C5-C6 -155°; O4-C5-C6-C7 177°; C5-C6-C7-C8 -150°; O4-C5-C10-C11 -107° | 0.00 |
| 2 | C1-C2-O4-C5 -175°; C2-O4-C5-C6 -154°; O4-C5-C6-C7 63°; C5-C6-C7-C8 152°; O4-C5-C10-C11 -101° | 0.08 |
| 3 | C1-C2-O4-C5 180°; C2-O4-C5-C6 -84°; O4-C5-C6-C7 174°; C5-C6-C7-C8 156°; O4-C5-C10-C11 -129° | 0.58 |
| 4 | C1-C2-O4-C5 176°; C2-O4-C5-C6 -101°; O4-C5-C6-C7 61°; C5-C6-C7-C8 -88°; O4-C5-C10-C11 -120° | 0.63 |
| 5 | C1-C2-O4-C5 179°; C2-O4-C5-C6 -80°; O4-C5-C6-C7 -59°; C5-C6-C7-C8 87°; O4-C5-C10-C11 -156° | 1.56 |

### C#C[C@H](C=O)/C=C/CC

| conformer | shape | ΔE (kcal/mol) |
| --- | --- | --- |
| 1 | C2-C3-C4-O5 137°; C2-C3-C6-C7 8°; C6-C7-C8-C9 -119° | 0.00 |
| 2 | C2-C3-C4-O5 138°; C2-C3-C6-C7 7°; C6-C7-C8-C9 119° | 0.02 |
| 3 | C2-C3-C4-O5 -141°; C2-C3-C6-C7 -4°; C6-C7-C8-C9 -118° | 0.82 |
| 4 | C2-C3-C4-O5 -142°; C2-C3-C6-C7 -5°; C6-C7-C8-C9 0° | 0.87 |
| 5 | C2-C3-C4-O5 -143°; C2-C3-C6-C7 -4°; C6-C7-C8-C9 119° | 0.88 |

### C#C[C@H](C=O)/C=C\CC

| conformer | shape | ΔE (kcal/mol) |
| --- | --- | --- |
| 1 | C2-C3-C4-O5 133°; C2-C3-C6-C7 -162°; C6-C7-C8-C9 -113° | 0.00 |
| 2 | C2-C3-C4-O5 -134°; C2-C3-C6-C7 -105°; C6-C7-C8-C9 -110° | 1.28 |
| 3 | C2-C3-C4-O5 -135°; C2-C3-C6-C7 -108°; C6-C7-C8-C9 115° | 1.28 |
| 4 | C2-C3-C4-O5 -6°; C2-C3-C6-C7 -142°; C6-C7-C8-C9 119° | 1.45 |
| 5 | C2-C3-C4-O5 -6°; C2-C3-C6-C7 -141°; C6-C7-C8-C9 -114° | 1.49 |

### C=CO[C@H](/C=C/C)C(=O)O

| conformer | shape | ΔE (kcal/mol) |
| --- | --- | --- |
| 1 | C1-C2-O3-C4 0°; C2-O3-C4-C5 -172°; O3-C4-C5-C6 129°; O3-C4-C8-O9 -142°; C4-C8-O10-H20 178° | 0.00 |
| 2 | C1-C2-O3-C4 -1°; C2-O3-C4-C5 -170°; O3-C4-C5-C6 -3°; O3-C4-C8-O9 -153°; C4-C8-O10-H20 178° | 0.27 |
| 3 | C1-C2-O3-C4 11°; C2-O3-C4-C5 -86°; O3-C4-C5-C6 -1°; O3-C4-C8-O9 -177°; C4-C8-O10-H20 -2° | 0.48 |
| 4 | C1-C2-O3-C4 -6°; C2-O3-C4-C5 -162°; O3-C4-C5-C6 -127°; O3-C4-C8-O9 -154°; C4-C8-O10-H20 -5° | 0.99 |
| 5 | C1-C2-O3-C4 3°; C2-O3-C4-C5 -79°; O3-C4-C5-C6 136°; O3-C4-C8-O9 -177°; C4-C8-O10-H20 -2° | 1.01 |

### C1C[C@H]2CC[C@H](CCC3CC3)[C@H]2CCN1

| conformer | shape | ΔE (kcal/mol) |
| --- | --- | --- |
| 1 | C5-C6-C7-C8 65°; C6-C7-C8-C9 178°; C7-C8-C9-C10 84° | 0.00 |
| 2 | C5-C6-C7-C8 66°; C6-C7-C8-C9 65°; C7-C8-C9-C10 -162° | 0.23 |
| 3 | C5-C6-C7-C8 178°; C6-C7-C8-C9 -179°; C7-C8-C9-C10 -153° | 0.49 |
| 4 | C5-C6-C7-C8 65°; C6-C7-C8-C9 178°; C7-C8-C9-C10 155° | 1.01 |
| 5 | C5-C6-C7-C8 60°; C6-C7-C8-C9 58°; C7-C8-C9-C10 147° | 1.29 |

### C1C[C@H]2CC[C@H](CCC3CC3)[C@@H]2CCN1

| conformer | shape | ΔE (kcal/mol) |
| --- | --- | --- |
| 1 | C5-C6-C7-C8 63°; C6-C7-C8-C9 173°; C7-C8-C9-C10 154° | 0.00 |
| 2 | C5-C6-C7-C8 64°; C6-C7-C8-C9 179°; C7-C8-C9-C10 83° | 0.19 |
| 3 | C5-C6-C7-C8 61°; C6-C7-C8-C9 63°; C7-C8-C9-C10 80° | 0.60 |
| 4 | C5-C6-C7-C8 167°; C6-C7-C8-C9 -64°; C7-C8-C9-C10 92° | 0.93 |
| 5 | C5-C6-C7-C8 63°; C6-C7-C8-C9 177°; C7-C8-C9-C10 -154° | 0.95 |